Computed electron affinities of radicals (gas phase, 298.15 K, machine-learned potential, ±0.5 kcal/mol)

| radical | anion | electron affinity (kcal/mol) |
| --- | --- | --- |
| C[CH]C(=O)C=CCOC | C[CH-]C(=O)C=CCOC | 43.9 |
| C[CH]C(=O)C=CCS | C[CH-]C(=O)C=CCS | 45.6 |
| CCC(=O)C=CC[S] | CCC(=O)C=CC[S-] | 58.8 |
| CCC=CC(=O)[CH]Br | CCC=CC(=O)[CH-]Br | 48.8 |